## Conformers (computed, isolated molecules, atoms numbered as in the SMILES, hydrogens last, machine-learned potential, ±0.4 kJ/mol)

### N#CON(c1ncn[nH]1)[C@@H](/C=N/c1c[nH]nn1)N/C=N/O

{"conformer": "1", "shape": "C2-O3-N4-C5 149°; O3-N4-C5-N6 165°; O3-N4-C10-C11 173°; N4-C10-C11-N12 140°; C11-N12-C13-C14 172°", "delta_e_kj_per_mol": 0.00}
{"conformer": "2", "shape": "C2-O3-N4-C5 -131°; O3-N4-C5-N6 -163°; O3-N4-C10-C11 70°; N4-C10-C11-N12 124°; C11-N12-C13-C14 -180°", "delta_e_kj_per_mol": 10.36}
{"conformer": "3", "shape": "C2-O3-N4-C5 141°; O3-N4-C5-N6 166°; O3-N4-C10-C11 171°; N4-C10-C11-N12 140°; C11-N12-C13-C14 175°", "delta_e_kj_per_mol": 11.59}

### N#CON(c1ncn[nH]1)[C@@H](/C=N\c1c[nH]nn1)N/C=N/O

{"conformer": "1", "shape": "C2-O3-N4-C5 94°; O3-N4-C5-N6 129°; O3-N4-C10-C11 166°; N4-C10-C11-N12 -68°; C11-N12-C13-C14 170°; hydrogen bond N18-H···N6 2.26 Å", "delta_e_kj_per_mol": 0.00}
{"conformer": "2", "shape": "C2-O3-N4-C5 108°; O3-N4-C5-N6 -32°; O3-N4-C10-C11 54°; N4-C10-C11-N12 50°; C11-N12-C13-C14 -141°; hydrogen bond N18-H···N17 1.92 Å", "delta_e_kj_per_mol": 5.44}
{"conformer": "3", "shape": "C2-O3-N4-C5 -122°; O3-N4-C5-N6 -142°; O3-N4-C10-C11 -167°; N4-C10-C11-N12 53°; C11-N12-C13-C14 -141°; hydrogen bond N18-H···N17 1.96 Å", "delta_e_kj_per_mol": 5.87}
{"conformer": "4", "shape": "C2-O3-N4-C5 -135°; O3-N4-C5-N6 -149°; O3-N4-C10-C11 65°; N4-C10-C11-N12 -97°; C11-N12-C13-C14 180°; hydrogen bond N18-H···N6 2.26 Å", "delta_e_kj_per_mol": 9.52}